## Geometry and vibrations of CN[C@@H](/C=C\c1cccc(NO)c1)SC1(/C(O)=N\O)CCCCC1, C17H25N3O3S, computed (isolated molecules, Å, at the energy minimum)

49
CN[C@@H](/C=C\c1cccc(NO)c1)SC1(/C(O)=N\O)CCCCC1 C17H25N3O3S
C -0.63 -1.69 4.03
H -3.86 -0.17 -1.36
H 2.39 1.89 -0.79
H 1.81 0.69 -2.61
O -3.02 -1.96 1.53
C 0.77 1.78 0.43
C 0.22 2.70 1.49
H -0.71 -2.71 4.36
N -2.19 -0.83 -0.89
C -0.75 -0.71 -4.12
H -1.50 0.31 1.44
H 1.78 -0.30 -1.14
H 0.90 -2.22 -2.42
C -0.03 -0.73 4.85
H -1.21 -0.51 -5.09
C -0.16 0.33 -1.90
H -1.35 -1.47 -3.63
H 1.24 -0.48 -4.90
H 0.33 3.75 1.25
H 2.42 -1.66 -3.10
O -2.97 0.06 -1.65
C -0.25 2.35 2.69
C 0.68 -1.21 -4.30
C -0.76 0.57 -3.29
H 0.36 -1.02 5.81
C 1.37 -1.40 -2.96
H -1.76 0.98 -3.22
H 0.69 -2.14 -4.86
H -1.73 -3.17 2.34
C 0.07 0.59 4.43
C 1.29 -0.13 -2.10
H 0.70 0.74 0.75
H 2.84 2.00 2.11
N 2.14 2.19 0.15
C -0.43 0.97 3.18
N -1.67 -2.27 1.89
O -0.13 -1.45 -0.29
H -0.13 1.32 -3.77
H 3.03 0.52 1.17
C -1.06 0.02 2.38
C -0.92 -0.67 -1.04
H -0.68 -1.91 0.40
C 3.07 1.62 1.12
H -2.91 -1.64 0.61
C -1.15 -1.30 2.80
S -0.28 1.96 -1.05
H 0.55 1.32 5.06
H -0.49 3.14 3.39
H 4.08 1.92 0.86

Frequencies (harmonic, cm-1): 31, 40, 46, 58, 79, 99, 105, 122, 131, 159, 168, 177, 181, 202, 208, 214, 237, 244, 264, 285, 305, 324, 328, 344, 361, 376, 405, 409, 426, 433, 439, 454, 484, 508, 531, 536, 563, 628, 633, 645, 668, 685, 709, 713, 728, 768, 776, 808, 809, 823, 848, 854, 869, 894, 910, 923, 932, 943, 946, 955, 974, 987, 994, 997, 1015, 1032, 1044, 1045, 1057, 1059, 1089, 1109, 1113, 1133, 1157, 1163, 1176, 1182, 1183, 1191, 1222, 1242, 1261, 1273, 1276, 1293, 1307, 1309, 1333, 1338, 1346, 1351, 1370, 1379, 1388, 1395, 1419, 1421, 1427, 1454, 1469, 1470, 1488, 1493, 1496, 1498, 1501, 1504, 1515, 1521, 1525, 1595, 1633, 1660, 1688, 1700, 2968, 3015, 3019, 3027, 3029, 3041, 3044, 3077, 3079, 3084, 3092, 3110, 3128, 3148, 3159, 3170, 3174, 3182, 3190, 3203, 3232, 3485, 3521, 3558, 3842
Zero-point energy: 1086.1 kJ/mol
Entropy at 298.15 K (vibrations below 60 cm^-1 counted as 60): 662.1 J/(mol K)
Rotational constants (GHz): 0.327, 0.184, 0.147